Geometry and vibrations, computed (gas phase, Å, at the energy minimum)

CC(=O)Nc1ncoc1N[Si](C)(C)C, C8H15N3O2Si

Harmonic vibrations (cm^-1): 22, 35, 54, 60, 76, 109, 137, 148, 156, 165, 181, 183, 207, 236, 239, 285, 308, 357, 363, 474, 510, 563, 593, 628, 630, 661, 679, 687, 694, 701, 716, 771, 780, 781, 811, 848, 867, 873, 910, 952, 984, 1023, 1060, 1107, 1140, 1235, 1288, 1290, 1294, 1297, 1308, 1408, 1420, 1428, 1456, 1462, 1462, 1469, 1470, 1479, 1480, 1497, 1554, 1587, 1716, 1734, 3028, 3030, 3031, 3059, 3109, 3112, 3114, 3118, 3120, 3120, 3142, 3152, 3294, 3477, 3644
Zero-point energy: 608 kJ/mol
Entropy at 298.15 K (vibrations below 60 cm^-1 counted as 60): 556.1 J/(mol K)
Rotational constants (GHz): 0.873, 0.415, 0.312

29
C8H15N3O2Si
C -0.4900 0.8667 -0.2756
H 4.0826 0.5111 -0.9166
H 2.8001 1.7232 -0.8946
N -2.0839 2.4333 -0.5130
C 1.5988 -0.7573 -2.6014
H 2.5275 -2.0300 1.1020
H 3.2840 0.9253 0.6029
H -0.9059 3.5751 -1.8699
C -2.4185 -0.2121 1.9624
C -1.0517 2.7335 -1.2192
H -3.6398 0.9066 0.7735
O -1.2821 -0.5548 2.2609
C 3.1243 0.7749 -0.4653
H 2.5434 -0.9701 -3.1049
H 1.6376 -2.9348 -0.1253
N 0.3377 -0.1797 -0.0085
H -3.4423 -0.5261 3.7864
H -3.7072 -1.7789 2.5825
O -0.0306 1.8442 -1.1205
H 0.9089 -1.5742 -2.8141
Si 1.8594 -0.5580 -0.7693
C -3.6184 -0.7044 2.7288
C -1.7452 1.2385 0.0995
C 2.3831 -2.1541 0.0280
H -4.5471 -0.2256 2.4283
H 1.1886 0.1548 -3.0361
N -2.6901 0.6148 0.9232
H 0.0507 -0.6384 0.8506
H 3.3260 -2.5034 -0.3949

CC(=O)Nc1ncsc1S(=O)(=O)N[C@]12CCNC[C@@H]1NCN2, C11H18N6O3S2

Harmonic vibrations (cm^-1): 17, 33, 43, 52, 82, 85, 120, 125, 137, 174, 188, 201, 204, 216, 245, 260, 308, 318, 332, 354, 363, 400, 414, 427, 465, 479, 514, 524, 539, 554, 566, 584, 596, 622, 640, 682, 699, 715, 763, 774, 792, 797, 815, 837, 840, 862, 886, 892, 915, 948, 976, 982, 991, 1011, 1018, 1041, 1059, 1065, 1086, 1097, 1111, 1139, 1152, 1160, 1185, 1190, 1215, 1222, 1231, 1272, 1291, 1307, 1325, 1330, 1332, 1358, 1369, 1378, 1386, 1393, 1410, 1417, 1422, 1446, 1448, 1462, 1466, 1472, 1485, 1487, 1496, 1496, 1507, 1558, 1611, 1764, 2970, 3016, 3050, 3055, 3057, 3057, 3071, 3100, 3105, 3110, 3149, 3178, 3229, 3504, 3515, 3530, 3557, 3559
Zero-point energy: 842 kJ/mol
Entropy at 298.15 K (vibrations below 60 cm^-1 counted as 60): 612.4 J/(mol K)
Rotational constants (GHz): 0.376, 0.191, 0.181

40
C11H18N6O3S2
O -0.6678 2.0769 -1.1077
H -1.8887 2.0637 0.8038
H -2.5328 -0.4640 -0.7733
H -2.0837 -0.8236 2.7078
C 1.8338 0.5472 -1.8247
H 4.5744 0.5342 -0.5288
C 4.6073 1.5315 -0.9604
C -2.2606 -0.9823 1.6350
C 0.0289 -0.0753 1.3293
N -0.3968 -2.5518 1.6528
C -1.4233 0.0734 0.9238
H 0.6759 0.6242 0.7977
C 0.5536 0.0969 -2.0995
H 1.4752 -1.6761 1.4764
S 0.6222 -1.3832 -2.9695
H -2.3907 -3.1322 1.8373
C 0.4728 -1.5257 1.0773
H 0.0954 0.1672 2.3906
H 2.9319 -2.0825 -3.3257
N 2.1174 1.7164 -1.1601
H -0.3078 -2.5376 2.6613
H 5.3975 2.1198 -0.5071
H -4.0367 1.2867 2.2428
H 0.5248 -1.7047 0.0023
H -1.9266 -2.5860 0.2298
C 3.3207 2.2643 -0.7215
H -4.0553 1.3730 0.4707
H 4.7849 1.4059 -2.0252
O 3.2740 3.3318 -0.1488
C -3.5511 0.9294 1.3323
N -3.5908 -0.5481 1.2232
C 2.3232 -1.3092 -2.8838
N -1.5858 -0.1860 -0.5341
N 2.8318 -0.2721 -2.2789
S -0.9761 0.7918 -1.6724
O -1.8462 0.6738 -2.7953
N -2.1144 1.2608 1.3749
H -4.3187 -0.9362 1.8056
C -1.8063 -2.3890 1.2952
H 1.3142 2.2971 -0.9528

CC(=O)Nc1ncsn1, C4H5N3OS

Harmonic vibrations (cm^-1): 54, 79, 168, 187, 282, 335, 408, 500, 556, 559, 658, 665, 748, 751, 855, 861, 868, 903, 1031, 1058, 1065, 1231, 1298, 1323, 1419, 1422, 1463, 1484, 1540, 1581, 1774, 3068, 3143, 3180, 3236, 3612
Zero-point energy: 259 kJ/mol
Entropy at 298.15 K (vibrations below 60 cm^-1 counted as 60): 380.1 J/(mol K)
Rotational constants (GHz): 3.950, 0.844, 0.698

14
C4H5N3OS
H 1.7981 0.8278 1.0674
H -1.1484 -1.4177 0.8520
O -0.3513 -0.4710 2.8781
C 0.9158 1.1251 1.6297
H 0.4397 1.9228 1.0641
C -0.0169 -0.0356 1.7982
N -0.5275 -0.6475 0.6593
C -0.3265 -0.3960 -0.6783
C -0.7013 -0.8492 -2.7585
N 0.4479 0.5534 -1.1511
H -1.0935 -1.3289 -3.6413
H 1.1915 1.4683 2.6205
N -1.0018 -1.2204 -1.5447
S 0.3742 0.4689 -2.7954